# Isomers (calculated, isolated molecules, 298.15 K, ±0.9 kJ/mol)

## C9H14O2

isomer: enthalpy above the lowest of these (kJ/mol)
CC(C)CC(=O)/C=C\CC=O: 0
CC(C)CC(=O)/C=C/CC=O: 0

## C10H12

C#C/C=C/C=C\C=C/CC: 12
C#C/C=C/C=C\C=C\CC: 6
C#C/C=C/C=C/C=C\CC: 5
C#C/C=C/C=C/C=C/CC: 0

## C10H17F3

CC(C)(C)[C@H]1CC[C@@H](C(F)(F)F)C1: 1
CC(C)(C)[C@H]1CC[C@H](C(F)(F)F)C1: 0